Computed reaction thermochemistry (isolated molecules, 298.15 K, machine-learned potential, ±2 kJ/mol)

| reaction | type | heat of reaction (kJ/mol) | Gibbs energy of reaction (kJ/mol) |
| --- | --- | --- | --- |
| CCC(=S)CBr + C (methane) = CC (ethane) + CC(=S)CBr | exchange of groups with methane | 9.2 | 5.1 |
| CCC(=S)CBr + Cl (hydrogen chloride) = CCC(=S)CCl + Br (hydrogen bromide) | exchange of bromine for chlorine | 11.7 | 12.1 |
| CCC(=S)CBr + N (ammonia) = CCC(=S)CN + Br (hydrogen bromide) | exchange of bromine for amino | 19.4 | 21.0 |
| CCC(=S)CBr + ClCl (chlorine) = CC(Cl)C(=S)CBr + Cl (hydrogen chloride) | chlorination of a saturated carbon | -122.4 | -118.0 |
| CCC(=S)CBr + C (methane) = CBr (bromomethane) + CCC(C)=S | exchange of groups with methane | 8.8 | 2.5 |
| CCC(=S)CBr + ClCl (chlorine) = CCC(=S)C(Cl)Br + Cl (hydrogen chloride) | chlorination of a saturated carbon | -107.7 | -103.9 |